## Computed heats of reaction (isolated molecules, 298.15 K, ±0.6 kcal/mol)

reaction: heat of reaction (kcal/mol) | Gibbs energy of reaction (kcal/mol) | log10 K
C=CCCON=O + O → O=NOCCCCO: -9.0 | 2.3 | -1.7
C=CCCON=O + ClCl → C=CCC(Cl)ON=O + Cl: -31.4 | -30.6 | 22.4
C=CCCON=O + BrBr → O=NOCCC(Br)CBr: -29.9 | -17.7 | 13.0
C=CCCON=O + [H][H] → CCCCON=O: -30.7 | -21.8 | 16.0
CC(=O)OCON=O + ClCl → CC(=O)OC(Cl)ON=O + Cl: -27.6 | -27.0 | 19.8
CC(=O)OCON=O + C → CC + O=COCON=O: 10.5 | 10.2 | -7.5
CC(=O)OCON=O + O → CC(=O)OCO + O=NO: 0.3 | -0.2 | 0.1
CC(=O)OCON=O + O → CC(=O)O + O=NOCO: 0.7 | -0.6 | 0.4
CCCON=O + C → CCC + CON=O: 6.1 | 4.1 | -3.0
CCCON=O + ClCl → O=NOCCCCl + Cl: -28.5 | -27.8 | 20.4
CCCON=O + ClCl → CCC(Cl)ON=O + Cl: -31.4 | -30.9 | 22.6
CCCON=O + O → CCCO + O=NO: 6.2 | 5.2 | -3.8
CCON=O + O → CCO + O=NO: 5.9 | 5.1 | -3.7
CCON=O + ClCl → CC(Cl)ON=O + Cl: -31.2 | -30.5 | 22.4
CCON=O + C → CC + CON=O: 6.0 | 4.9 | -3.6
CCON=O + ClCl → O=NOCCCl + Cl: -26.9 | -26.2 | 19.2
COC(=O)CON=O + O → COC(=O)CO + O=NO: 1.6 | 0.6 | -0.4
COC(=O)CON=O + ClCl → O=NOCC(=O)OCCl + Cl: -26.7 | -26.0 | 19.0
COC(=O)CON=O + C → CCON=O + COC=O: 5.0 | 2.9 | -2.2
COC(=O)CON=O + O → CO + O=NOCC(=O)O: 5.2 | 4.0 | -2.9
CP(C)CON=O + ClCl → CP(CCl)CON=O + Cl: -25.5 | -24.9 | 18.2
CP(C)CON=O + ClCl → CP(C)C(Cl)ON=O + Cl: -29.6 | -29.0 | 21.3
CP(C)CON=O + O → CP(C)CO + O=NO: 6.3 | 5.2 | -3.8
CS(=O)CON=O + ClCl → O=NOCS(=O)CCl + Cl: -23.3 | -23.0 | 16.8
CS(=O)CON=O + ClCl → CS(=O)C(Cl)ON=O + Cl: -28.4 | -28.0 | 20.5
CS(=O)CON=O + O → CS(=O)CO + O=NO: 0.9 | 0.2 | -0.1
Cc1ccc(CON=O)cc1 + ClCl → O=NOCc1ccc(CCl)cc1 + Cl: -26.9 | -25.8 | 18.9
Cc1ccc(CON=O)cc1 + O → Cc1ccc(CO)cc1 + O=NO: 5.2 | 3.8 | -2.8
Cc1ccc(CON=O)cc1 + O[N+](=O)[O-] → Cc1ccc(CON=O)c([N+](=O)[O-])c1 + O: -28.8 | -26.9 | 19.7
Cc1ccc(CON=O)cc1 + ClCl → Cc1ccc(C(Cl)ON=O)cc1 + Cl: -30.1 | -29.6 | 21.7
N#CCCON=O + O → N#CCCO + O=NO: 3.5 | 2.8 | -2.1
N#CCCON=O + O → NC(=O)CCON=O: -18.6 | -7.0 | 5.1
N#CCCON=O + ClCl → N#CC(Cl)CON=O + Cl: -23.1 | -22.4 | 16.4
N#CCCON=O + ClCl → N#CCC(Cl)ON=O + Cl: -29.6 | -28.8 | 21.1
N#Cc1ccc(CON=O)cc1 + C → CON=O + Cc1ccc(C#N)cc1: 2.8 | -0.6 | 0.4
N#Cc1ccc(CON=O)cc1 + ClCl → N#Cc1ccc(CON=O)cc1Cl + Cl: -27.0 | -26.3 | 19.3
N#Cc1ccc(CON=O)cc1 + C → C#N + Cc1ccc(CON=O)cc1: 8.1 | 7.0 | -5.1
N#Cc1ccc(CON=O)cc1 + O[N+](=O)[O-] → N#Cc1ccc(CON=O)c([N+](=O)[O-])c1 + O: -26.2 | -24.3 | 17.8
NCON=O + ClCl → NC(Cl)ON=O + Cl: -29.6 | -29.3 | 21.5
NCON=O + O → NCO + O=NO: 5.8 | 4.9 | -3.6
Nc1ccc(CON=O)cc1 + O[N+](=O)[O-] → Nc1ccc(CON=O)c([N+](=O)[O-])c1 + O: -28.7 | -26.7 | 19.6
Nc1ccc(CON=O)cc1 + ClCl → Nc1ccc(C(Cl)ON=O)cc1 + Cl: -30.2 | -29.7 | 21.8
Nc1ccc(CON=O)cc1 + C → CON=O + Cc1ccc(N)cc1: 5.2 | 1.8 | -1.3
Nc1ccc(CON=O)cc1 + ClCl → Nc1ccc(CON=O)c(Cl)c1 + Cl: -29.4 | -28.7 | 21.0